Relaxed molecules, calculated positions (Å). Atoms in the order of the SMILES, hydrogens last

| atom | x (Å) | y (Å) | z (Å) |
| --- | --- | --- | --- |
| C1 | -0.776 | -2.103 | 1.389 |
| C2 | -0.164 | -0.791 | 0.908 |
| C3 | 1.304 | -1.007 | 0.550 |
| C4 | -0.279 | 0.260 | 2.008 |
| C5 | -0.949 | -0.348 | -0.331 |
| N6 | -0.499 | 0.905 | -0.904 |
| C7 | 0.267 | 0.958 | -2.009 |
| O8 | 0.672 | -0.005 | -2.637 |
| C9 | 0.637 | 2.349 | -2.480 |
| F10 | 0.100 | 3.339 | -1.668 |
| H11 | -0.709 | -2.872 | 0.617 |
| H12 | -1.828 | -1.974 | 1.651 |
| H13 | -0.251 | -2.466 | 2.273 |
| H14 | 1.409 | -1.755 | -0.235 |
| H15 | 1.762 | -0.085 | 0.195 |
| H16 | 1.858 | -1.343 | 1.428 |
| H17 | 0.244 | -0.071 | 2.906 |
| H18 | -1.324 | 0.437 | 2.275 |
| H19 | 0.164 | 1.208 | 1.700 |
| H20 | -2.006 | -0.248 | -0.074 |
| H21 | -0.856 | -1.101 | -1.113 |
| H22 | -0.764 | 1.779 | -0.486 |
| H23 | 1.720 | 2.447 | -2.473 |
| H24 | 0.262 | 2.488 | -3.491 |

SMILES: CC(C)(C)CNC(=O)CF

---

| atom | x (Å) | y (Å) | z (Å) |
| --- | --- | --- | --- |
| C1 | 0.191 | -0.767 | 3.127 |
| O2 | -0.586 | 0.143 | 2.329 |
| C3 | -0.547 | -0.127 | 1.055 |
| C4 | -0.520 | -0.369 | -0.126 |
| C5 | -0.488 | -0.624 | -1.570 |
| O6 | 0.601 | -0.016 | -2.231 |
| C7 | 0.522 | 1.393 | -2.198 |
| H8 | -0.202 | -1.776 | 3.021 |
| H9 | 1.232 | -0.736 | 2.813 |
| H10 | 0.090 | -0.424 | 4.150 |
| H11 | -1.431 | -0.288 | -2.014 |
| H12 | -0.389 | -1.691 | -1.755 |
| H13 | 1.372 | 1.772 | -2.755 |
| H14 | -0.403 | 1.742 | -2.669 |
| H15 | 0.559 | 1.768 | -1.173 |

SMILES: COC#CCOC